Reaction enthalpies from bond strengths, calculated (isolated molecules, 298.15 K, bond dissociation enthalpies in kcal/mol, ±0.5 kcal/mol):

CONC(N)=O + chloromethane (CCl) -> CNC(=O)NOC + hydrogen chloride (Cl)
Broken: N-H in CONC(N)=O 112.0, C-Cl in chloromethane (CCl) 83.6
Formed: N-C in CNC(=O)NOC 94.2, H-Cl in hydrogen chloride (Cl) 103.0
ΔH = 195.6 - 197.2 = -1.6 kcal/mol